Isomers of C9H11PS, computed (gas phase, 298.15 K, from a machine-learned potential, ±0.02 eV)

isomer	ΔH relative to the lowest isomer listed (eV)
CC#Cc1ccc(P(C)C)s1	0.000
CP(C)C=C=Cc1cccs1	0.082
CP(C)CC#Cc1cccs1	0.118